## Bond dissociation enthalpy by substituent, computed (gas phase, 298.15 K, from a machine-learned potential, ±2 kJ/mol)

substituent: molecule | product | bond dissociation enthalpy (kJ/mol)
carbamoyl: NC(=O)CSSCF | NC(=O)C[S] + FC[S] | 270
H: CSSCF | C[S] + FC[S] | 270
methoxymethyl: COCCSSCF | COCC[S] + FC[S] | 274
methoxycarbonyl: COC(=O)CSSCF | COC(=O)C[S] + FC[S] | 276
ethynyl: C#CCSSCF | C#CC[S] + FC[S] | 277
hydroxy: OCSSCF | OC[S] + FC[S] | 281

dimethylamino: CN(C)c1cccnc1C(=O)O | CN(C)c1c[c]cnc1C(=O)O + [H] | 472
methoxy: COc1cccnc1C(=O)O | COc1c[c]cnc1C(=O)O + [H] | 474
amino: Nc1cccnc1C(=O)O | Nc1c[c]cnc1C(=O)O + [H] | 475
hydroxy: O=C(O)c1ncccc1O | O=C(O)c1nc[c]cc1O + [H] | 475
isopropyl: CC(C)c1cccnc1C(=O)O | CC(C)c1c[c]cnc1C(=O)O + [H] | 476
tert-butyl: CC(C)(C)c1cccnc1C(=O)O | CC(C)(C)c1c[c]cnc1C(=O)O + [H] | 476
benzyl: O=C(O)c1ncccc1Cc1ccccc1 | O=C(O)c1nc[c]cc1Cc1ccccc1 + [H] | 476
acetamido: CC(=O)Nc1cccnc1C(=O)O | CC(=O)Nc1c[c]cnc1C(=O)O + [H] | 476
cyclopropyl: O=C(O)c1ncccc1C1CC1 | O=C(O)c1nc[c]cc1C1CC1 + [H] | 476
methylthio: CSc1cccnc1C(=O)O | CSc1c[c]cnc1C(=O)O + [H] | 476
ethyl: CCc1cccnc1C(=O)O | CCc1c[c]cnc1C(=O)O + [H] | 476
aminomethyl: NCc1cccnc1C(=O)O | NCc1c[c]cnc1C(=O)O + [H] | 476
methyl: Cc1cccnc1C(=O)O | Cc1c[c]cnc1C(=O)O + [H] | 476
phenyl: O=C(O)c1ncccc1-c1ccccc1 | O=C(O)c1nc[c]cc1-c1ccccc1 + [H] | 476
vinyl: C=Cc1cccnc1C(=O)O | C=Cc1c[c]cnc1C(=O)O + [H] | 477
mercapto: O=C(O)c1ncccc1S | O=C(O)c1nc[c]cc1S + [H] | 477
acetoxy: CC(=O)Oc1cccnc1C(=O)O | CC(=O)Oc1c[c]cnc1C(=O)O + [H] | 477
hydroxymethyl: O=C(O)c1ncccc1CO | O=C(O)c1nc[c]cc1CO + [H] | 477
fluoro: O=C(O)c1ncccc1F | O=C(O)c1nc[c]cc1F + [H] | 478
bromo: O=C(O)c1ncccc1Br | O=C(O)c1nc[c]cc1Br + [H] | 478
H: O=C(O)c1ccccn1 | O=C(O)c1cc[c]cn1 + [H] | 478
chloro: O=C(O)c1ncccc1Cl | O=C(O)c1nc[c]cc1Cl + [H] | 478
ethynyl: C#Cc1cccnc1C(=O)O | C#Cc1c[c]cnc1C(=O)O + [H] | 478
acetyl: CC(=O)c1cccnc1C(=O)O | CC(=O)c1c[c]cnc1C(=O)O + [H] | 478
formyl: O=Cc1cccnc1C(=O)O | O=Cc1c[c]cnc1C(=O)O + [H] | 478
carbamoyl: NC(=O)c1cccnc1C(=O)O | NC(=O)c1c[c]cnc1C(=O)O + [H] | 478
methoxycarbonyl: COC(=O)c1cccnc1C(=O)O | COC(=O)c1c[c]cnc1C(=O)O + [H] | 479
carboxy: O=C(O)c1cccnc1C(=O)O | O=C(O)c1c[c]cnc1C(=O)O + [H] | 479
methylsulfonyl: CS(=O)(=O)c1cccnc1C(=O)O | CS(=O)(=O)c1c[c]cnc1C(=O)O + [H] | 480
trifluoromethyl: O=C(O)c1ncccc1C(F)(F)F | O=C(O)c1nc[c]cc1C(F)(F)F + [H] | 480
cyano: N#Cc1cccnc1C(=O)O | N#Cc1c[c]cnc1C(=O)O + [H] | 480
nitro: O=C(O)c1ncccc1[N+](=O)[O-] | O=C(O)c1nc[c]cc1[N+](=O)[O-] + [H] | 481